# Conformers (computed, gas phase, atoms numbered as in the SMILES, hydrogens last, from a machine-learned potential, ±0.4 kJ/mol)

## O=C(O)NNc1ccncc1C(F)(F)F

conformer  shape                                                                                       energy above the lowest (kJ/mol)
1          O1-C2-O3-H16 0°; O1-C2-N4-N5 -10°; C2-N4-N5-C6 88°; N4-N5-C6-C7 16°; C10-C11-C12-F13 114°   0.00
2          O1-C2-O3-H16 1°; O1-C2-N4-N5 173°; C2-N4-N5-C6 83°; N4-N5-C6-C7 16°; C10-C11-C12-F13 -6°    3.74
3          O1-C2-O3-H16 1°; O1-C2-N4-N5 -7°; C2-N4-N5-C6 -62°; N4-N5-C6-C7 139°; C10-C11-C12-F13 137°  10.37

## NC[C@@H]1CC[C@@H](CC(=O)O)C1=O

conformer  shape                                                                                                                        energy above the lowest (kJ/mol)
1          H13-N1-C2-C3 78°; N1-C2-C3-C4 66°; C5-C6-C7-C8 64°; C6-C7-C8-O9 7°; C7-C8-O10-H25 -178°                                      0.00
2          H13-N1-C2-C3 -61°; N1-C2-C3-C4 -169°; C5-C6-C7-C8 63°; C6-C7-C8-O9 7°; C7-C8-O10-H25 -178°; hydrogen bond N1-H···O12 2.30 Å  3.14
3          H13-N1-C2-C3 -52°; N1-C2-C3-C4 -174°; C5-C6-C7-C8 63°; C6-C7-C8-O9 8°; C7-C8-O10-H25 -178°                                   3.49
4          H13-N1-C2-C3 -179°; N1-C2-C3-C4 -169°; C5-C6-C7-C8 -72°; C6-C7-C8-O9 -9°; C7-C8-O10-H25 179°                                 4.57
5          H13-N1-C2-C3 177°; N1-C2-C3-C4 -63°; C5-C6-C7-C8 63°; C6-C7-C8-O9 7°; C7-C8-O10-H25 -178°                                    6.36